Calculated positions (Å), a relaxed molecule. Atoms in no particular order

C1: at (-0.660, -1.921, -1.903)
C2: at (-0.716, 1.748, 0.502)
S3: at (1.432, -2.967, -0.296)
H4: at (-0.068, 0.344, -2.627)
C5: at (1.549, -1.416, 0.604)
C6: at (-1.363, 2.314, 3.161)
H7: at (2.006, -1.662, 1.559)
C8: at (-1.537, 0.885, 1.240)
H9: at (-0.180, 4.088, 2.930)
C10: at (-1.858, 1.165, 2.562)
H11: at (2.182, -0.737, 0.038)
C12: at (-0.327, 1.512, -0.887)
C13: at (0.788, -2.302, -1.837)
H14: at (0.124, 2.347, -1.407)
C15: at (-0.242, 2.905, 1.133)
H16: at (1.263, -2.006, -3.863)
H17: at (-0.940, -1.754, -2.946)
C18: at (-0.554, 3.193, 2.453)
H19: at (2.621, -2.679, -2.772)
Cl20: at (-1.763, 2.660, 4.809)
H21: at (-1.937, -0.002, 0.777)
O22: at (-0.976, -0.763, -1.129)
H23: at (0.556, -0.998, 0.750)
C24: at (-0.426, 0.386, -1.605)
C25: at (1.605, -2.324, -2.888)
H26: at (0.385, 3.590, 0.578)
H27: at (-1.286, -2.711, -1.495)
H28: at (-2.494, 0.499, 3.126)
O29: at (2.822, -3.396, -0.563)

Bonds of each atom but hydrogen, with their lengths:
C1: C13 1.499, H17 1.093, O22 1.428, H27 1.087
C2: C8 1.401, C12 1.462, C15 1.401
S3: C5 1.797, C13 1.798, O29 1.479
C5: S3 1.797, H7 1.087, H11 1.087, H23 1.087
C6: C10 1.387, C18 1.389, Cl20 1.731
C8: C2 1.401, C10 1.389, H21 1.078
C10: C6 1.387, C8 1.389, H28 1.080
C12: C2 1.462, H14 1.082, C24 1.339
C13: C1 1.499, S3 1.798, C25 1.331
C15: C2 1.401, C18 1.387, H26 1.082
C18: C6 1.389, H9 1.081, C15 1.387
Cl20: C6 1.731
O22: C1 1.428, C24 1.360
C24: H4 1.084, C12 1.339, O22 1.360
C25: C13 1.331, H16 1.081, H19 1.082
O29: S3 1.479

Double bonds: S3=O29, C12=C24, C13=C25
Aromatic bonds: C2:C8, C2:C15, C6:C10, C6:C18, C8:C10, C15:C18

SMILES: C=C(CO/C=C\c1ccc(Cl)cc1)[S@](C)=O

Atoms in the order of the SMILES: C25, C13, C1, O22, C24, C12, C2, C15, C18, C6, Cl20, C10, C8, S3, C5, O29